Enthalpies of homolysis (calculated, isolated molecules, 298.15 K, some bonds left out, ±0.5 kcal/mol)

CCc1cc(C(=O)O)n[nH]1

bond: radicals formed, enthalpy of homolysis (kcal/mol)
C-C: [CH3] + [CH2]c1cc(C(=O)O)n[nH]1, 79.0
C-H: C[CH]c1cc(C(=O)O)n[nH]1 + [H], 87.8
C-H: [CH2]Cc1cc(C(=O)O)n[nH]1 + [H], 101.4
N-H: CCC1=CC(C(=O)O)=N[N]1 + [H], 107.0
C-O: CCc1cc([C]=O)n[nH]1 + [OH], 109.7
O-H: CCc1cc(C([O])=O)n[nH]1 + [H], 110.6
C-C: CCc1c[c]n[nH]1 + O=[C]O, 111.0
C-C: [CH2]C + O=C(O)c1c[c][nH]n1, 111.2
C-H: CCc1[c]c(C(=O)O)n[nH]1 + [H], 122.4

CCc1cc(C(=O)OC)n[nH]1

C-C: [CH3] + [CH2]c1cc(C(=O)OC)n[nH]1, 77.8
C-O: CCc1cc(C([O])=O)n[nH]1 + [CH3], 87.6
C-H: [CH2]OC(=O)c1cc(CC)[nH]n1 + [H], 99.0
C-O: CCc1cc([C]=O)n[nH]1 + C[O], 99.5
C-H: [CH2]Cc1cc(C(=O)OC)n[nH]1 + [H], 101.3
N-H: CCC1=CC(C(=O)OC)=N[N]1 + [H], 106.5
C-C: [CH2]C + COC(=O)c1c[c][nH]n1, 110.5
C-C: CCc1c[c]n[nH]1 + CO[C]=O, 110.8
C-H: CCc1[c]c(C(=O)OC)n[nH]1 + [H], 121.8